Deprotonation enthalpies, computed (gas phase, 298.15 K, ±0.5 kcal/mol)

COC(O)Cc1ccc(C(F)(F)F)cc1:

{"ion_formed": "COC([O-])Cc1ccc(C(F)(F)F)cc1", "atom": "O", "deprotonation_enthalpy_kcal_per_mol": 354.4}

COC(O)Cc1ccc(Cl)cc1:

{"ion_formed": "COC([O-])Cc1ccc(Cl)cc1", "atom": "O", "deprotonation_enthalpy_kcal_per_mol": 356.7}

COC(O)Cc1ccco1:

{"ion_formed": "COC([O-])Cc1ccco1", "atom": "O", "deprotonation_enthalpy_kcal_per_mol": 359.6}

COCC(O)(CC(C)C)OC:

{"ion_formed": "COCC([O-])(CC(C)C)OC", "atom": "O", "deprotonation_enthalpy_kcal_per_mol": 358.5}

COCC(O)(Cc1ccc(C(F)(F)F)cc1)OC:

{"ion_formed": "COCC([O-])(Cc1ccc(C(F)(F)F)cc1)OC", "atom": "O", "deprotonation_enthalpy_kcal_per_mol": 349.8}

COCC(O)(OC)OC:

{"ion_formed": "COCC([O-])(OC)OC", "atom": "O", "deprotonation_enthalpy_kcal_per_mol": 353.6}

COCC(O)OC:

{"ion_formed": "COCC([O-])OC", "atom": "O", "deprotonation_enthalpy_kcal_per_mol": 362.2}

COCCC(O)(CC(C)=O)OC:

{"ion_formed": "COCCC(O)([CH-]C(C)=O)OC", "atom": "C", "deprotonation_enthalpy_kcal_per_mol": 348.9}
{"ion_formed": "[CH2-]C(=O)CC(O)(CCOC)OC", "atom": "C", "deprotonation_enthalpy_kcal_per_mol": 352.4}
{"ion_formed": "COCCC([O-])(CC(C)=O)OC", "atom": "O", "deprotonation_enthalpy_kcal_per_mol": 353.3}

COCCC(O)(OC)N(C)C:

{"ion_formed": "COCCC([O-])(OC)N(C)C", "atom": "O", "deprotonation_enthalpy_kcal_per_mol": 358.7}

COCCC(O)(OC)c1ccc(Cl)cc1:

{"ion_formed": "COCCC([O-])(OC)c1ccc(Cl)cc1", "atom": "O", "deprotonation_enthalpy_kcal_per_mol": 353.1}

COCCC(O)(OC)c1ccc(F)cc1:

{"ion_formed": "COCCC([O-])(OC)c1ccc(F)cc1", "atom": "O", "deprotonation_enthalpy_kcal_per_mol": 355.9}

COCCC(O)OC:

{"ion_formed": "COCCC([O-])OC", "atom": "O", "deprotonation_enthalpy_kcal_per_mol": 364.9}